Conformers (computed, isolated molecules, atoms numbered as in the SMILES, hydrogens last, machine-learned potential, ±0.1 kcal/mol)

**CCC(=O)[C@H](O)c1ccc(C#N)cc1**

conformer	shape	relative energy (kcal/mol)
1	C1-C2-C3-O4 -8°; C2-C3-C5-O6 179°; C3-C5-O6-H21 5°; C3-C5-C7-C8 -96°; hydrogen bond O6-H···O4 1.95 Å	0.00
2	C1-C2-C3-O4 2°; C2-C3-C5-O6 -176°; C3-C5-O6-H21 1°; C3-C5-C7-C8 -98°; hydrogen bond O6-H···O4 1.95 Å	0.06
3	C1-C2-C3-O4 73°; C2-C3-C5-O6 180°; C3-C5-O6-H21 3°; C3-C5-C7-C8 80°; hydrogen bond O6-H···O4 1.96 Å	0.38
4	C1-C2-C3-O4 -104°; C2-C3-C5-O6 -176°; C3-C5-O6-H21 1°; C3-C5-C7-C8 82°; hydrogen bond O6-H···O4 1.94 Å	1.17
5	C1-C2-C3-O4 -115°; C2-C3-C5-O6 -179°; C3-C5-O6-H21 3°; C3-C5-C7-C8 -99°; hydrogen bond O6-H···O4 1.94 Å	1.22

**CO[C@H]1CC[C@H](C(C)C)[C@@H](Cl)C1**

conformer	shape	relative energy (kcal/mol)
1	C1-O2-C3-C4 164°; C5-C6-C7-C8 -64°; O2 on C3 equatorial; C7 on C6 equatorial; Cl11 on C10 equatorial	0.00
2	C1-O2-C3-C4 166°; C5-C6-C7-C8 148°; O2 on C3 equatorial; C7 on C6 equatorial; Cl11 on C10 equatorial	1.85
3	C1-O2-C3-C4 -66°; C5-C6-C7-C8 -64°; O2 on C3 equatorial; C7 on C6 equatorial; Cl11 on C10 equatorial	2.03
4	C1-O2-C3-C4 174°; C5-C6-C7-C8 171°; O2 on C3 axial; C7 on C6 axial; Cl11 on C10 axial	3.44
5	C1-O2-C3-C4 -65°; C5-C6-C7-C8 -85°; O2 on C3 equatorial; C7 on C6 equatorial; Cl11 on C10 equatorial	3.91

**Nc1ccc(-c2cccs2)[nH]1**

conformer	shape	relative energy (kcal/mol)
1	H12-N1-C2-C3 23°; C4-C5-C6-C7 -28°	0.00
2	H12-N1-C2-C3 88°; C4-C5-C6-C7 -177°	0.14

**CN(C)[C@H]1CN(c2ccccc2)CCO1**

conformer	shape	relative energy (kcal/mol)
1	C1-N2-C4-C5 168°; C5-N6-C7-C8 -56°	0.00
2	C1-N2-C4-C5 -62°; C5-N6-C7-C8 4°	1.62
3	C1-N2-C4-C5 -180°; C5-N6-C7-C8 6°	2.35
4	C1-N2-C4-C5 73°; C5-N6-C7-C8 -56°	2.96
5	C1-N2-C4-C5 73°; C5-N6-C7-C8 -171°	3.00

**C=CC(=C=O)Cc1ccc([N+](=O)[O-])cc1**

conformer	shape	relative energy (kcal/mol)
1	C1-C2-C3-C4 179°; C2-C3-C6-C7 69°; C3-C6-C7-C8 -150°; C9-C10-N11-O12 0°	0.00
2	C1-C2-C3-C4 180°; C2-C3-C6-C7 -180°; C3-C6-C7-C8 -89°; C9-C10-N11-O12 0°	0.05
3	C1-C2-C3-C4 177°; C2-C3-C6-C7 -92°; C3-C6-C7-C8 -104°; C9-C10-N11-O12 -180°	1.66
4	C1-C2-C3-C4 14°; C2-C3-C6-C7 -61°; C3-C6-C7-C8 -45°; C9-C10-N11-O12 -180°	2.49

**S=C(Nc1ccc(Cl)cc1)N[C@H]1CO1**

conformer	shape	relative energy (kcal/mol)
1	S1-C2-N3-C4 172°; C2-N3-C4-C5 132°; S1-C2-N11-C12 -14°; C2-N11-C12-C13 -179°	0.00
2	S1-C2-N3-C4 -180°; C2-N3-C4-C5 -52°; S1-C2-N11-C12 1°; C2-N11-C12-C13 104°	0.06
3	S1-C2-N3-C4 177°; C2-N3-C4-C5 54°; S1-C2-N11-C12 -6°; C2-N11-C12-C13 97°	0.19
4	S1-C2-N3-C4 2°; C2-N3-C4-C5 -141°; S1-C2-N11-C12 -160°; C2-N11-C12-C13 -147°; hydrogen bond N3-H···O14 2.18 Å	0.34